Calculated enthalpies of homolysis of CC(=O)C=CC(=O)CC(C)(C)C (gas phase, 298.15 K, ±0.5 kcal/mol)

bond: radicals formed; enthalpy of homolysis (kcal/mol)
- C-H: CC(=O)[C]=CC(=O)CC(C)(C)C + hydrogen atom, [H]; 106.8
- C-H: CC(=O)C=[C]C(=O)CC(C)(C)C + hydrogen atom, [H]; 106.7
- C-H: [CH2]C(C)(C)CC(=O)C=CC(C)=O + hydrogen atom, [H]; 102.4
- C-H: [CH2]C(=O)C=CC(=O)CC(C)(C)C + hydrogen atom, [H]; 95.9
- C-C: acetyl radical, C[C]=O + [CH]=CC(=O)CC(C)(C)C; 94.4
- C-C: [CH]=CC(C)=O + CC(C)(C)C[C]=O; 93.3
- C-H: CC(=O)C=CC(=O)[CH]C(C)(C)C + hydrogen atom, [H]; 91.7
- C-C: C[C](C)CC(=O)C=CC(C)=O + methyl radical, [CH3]; 86.2
- C-C: methyl radical, [CH3] + CC(C)(C)CC(=O)C=C[C]=O; 85.5
- C-C: CC(=O)C=C[C]=O + [CH2]C(C)(C)C; 84.5
- C-C: [CH2]C(=O)C=CC(C)=O + tert-butyl radical, C[C](C)C; 79.9